Electron affinities of radicals, computed (isolated molecules, 298.15 K, ±0.02 eV)

radical: anion | electron affinity (eV)
[O]CC(Br)C(F)(F)F: [O-]CC(Br)C(F)(F)F | 2.674
[S]CSCC1CC1: [S-]CSCC1CC1 | 2.422